## Deprotonation enthalpies (computed, isolated molecules, 298.15 K, ±0.02 eV)

### CC(CCCN)S(C)(=O)=O

ion formed	atom	deprotonation enthalpy (eV)
C[C-](CCCN)S(C)(=O)=O	C	15.840
[CH2-]S(=O)(=O)C(C)CCCN	C	15.857
CC(CCC[NH-])S(C)(=O)=O	N	16.563

### CSC1CCCC(NC(C)=O)O1

ion formed	atom	deprotonation enthalpy (eV)
CSC1CCCC([N-]C(C)=O)O1	N	15.329
[CH2-]C(=O)NC1CCCC(SC)O1	C	16.034

### CSNC(=S)NN

ion formed	atom	deprotonation enthalpy (eV)
CSNC(=S)[N-]N	N	14.711
CS[N-]C(=S)NN	N	14.791
CSNC(=S)N[NH-]	N	15.626

### C=CCC(CC(=O)O)=NO

ion formed	atom	deprotonation enthalpy (eV)
C=CCC(CC(=O)[O-])=NO	O	14.672
C=CCC([CH-]C(=O)O)=NO	C	15.033

### C=C(C)BCS(C)(=O)=O

ion formed	atom	deprotonation enthalpy (eV)
C=C(C)B[CH-]S(C)(=O)=O	C	14.401

### NCc1ccc([N+](=O)[O-])o1

ion formed	atom	deprotonation enthalpy (eV)
[NH-]Cc1ccc([N+](=O)[O-])o1	N	16.299

### C#Cc1cc(C(=NO)N(CN)C(C#C)CCc2ccn[nH]2)cnn1

ion formed	atom	deprotonation enthalpy (eV)
C#Cc1cc(C(=N[O-])N(CN)C(C#C)CCc2ccn[nH]2)cnn1	O	14.430
C#Cc1cc(C(=NO)N(CN)C(C#C)CCc2ccn[n-]2)cnn1	N	14.740
[C-]#CC(CCc1ccn[nH]1)N(CN)C(=NO)c1cnnc(C#C)c1	C	15.464
[C-]#Cc1cc(C(=NO)N(CN)C(C#C)CCc2ccn[nH]2)cnn1	C	15.575